Geometry and vibrations (computed, gas phase, Å, at the energy minimum):

CN(C)c1cncc(C(=O)Nc2cncnc2)c1, C12H13N5O:

Harmonic vibrations (cm^-1): 21, 34, 52, 61, 86, 126, 152, 166, 174, 200, 223, 247, 278, 317, 343, 413, 415, 420, 478, 494, 505, 542, 550, 573, 624, 640, 677, 714, 736, 766, 801, 868, 888, 913, 915, 924, 940, 975, 999, 1001, 1032, 1053, 1087, 1126, 1135, 1151, 1159, 1184, 1196, 1216, 1217, 1264, 1286, 1301, 1318, 1357, 1372, 1394, 1446, 1452, 1467, 1476, 1483, 1497, 1500, 1515, 1521, 1540, 1560, 1606, 1616, 1630, 1644, 1748, 2993, 2998, 3092, 3094, 3140, 3141, 3148, 3163, 3200, 3202, 3227, 3246, 3624
Zero-point energy: 154.5 kcal/mol
Entropy at 298.15 K (vibrations below 60 cm^-1 counted as 60): 537.3 J/(mol K)
Rotational constants (GHz): 1.356, 0.166, 0.151

31
C12H13N5O
C 4.157 1.495 -2.241
N 3.372 0.555 -1.467
C 3.600 -0.850 -1.738
C 2.100 0.933 -1.086
C 1.686 2.282 -1.120
N 0.487 2.707 -0.736
C -0.386 1.809 -0.280
C -0.089 0.451 -0.206
C -1.054 -0.582 0.278
O -0.966 -1.750 -0.047
N -2.026 -0.106 1.120
C -3.037 -0.849 1.739
C -3.416 -2.145 1.384
N -4.412 -2.768 2.019
C -5.019 -2.106 2.998
N -4.739 -0.870 3.417
C -3.749 -0.257 2.780
C 1.156 0.007 -0.633
H 4.335 2.407 -1.675
H 5.123 1.047 -2.453
H 3.680 1.763 -3.191
H 3.423 -1.446 -0.844
H 4.639 -0.984 -2.024
H 2.960 -1.233 -2.541
H 2.353 3.051 -1.481
H -1.362 2.196 -0.015
H -1.925 0.844 1.434
H -2.913 -2.677 0.594
H -5.824 -2.618 3.507
H -3.506 0.750 3.107
H 1.352 -1.054 -0.600

NC(=O)[C@@H]1CC[C@@H](NC[C@@H]2CCCCc3cccnc32)CS1, C17H25N3OS:

Harmonic vibrations (cm^-1): 19, 40, 47, 64, 84, 104, 118, 130, 148, 166, 200, 241, 246, 277, 297, 309, 313, 341, 343, 365, 376, 404, 409, 443, 452, 459, 468, 492, 507, 524, 548, 587, 600, 641, 659, 685, 704, 738, 761, 780, 793, 807, 813, 816, 835, 845, 850, 883, 904, 938, 947, 956, 968, 978, 985, 994, 1025, 1046, 1054, 1078, 1093, 1098, 1108, 1116, 1123, 1134, 1151, 1165, 1170, 1183, 1187, 1203, 1226, 1244, 1246, 1255, 1268, 1278, 1284, 1289, 1298, 1305, 1311, 1328, 1360, 1361, 1373, 1374, 1379, 1384, 1389, 1393, 1399, 1410, 1423, 1469, 1472, 1480, 1483, 1483, 1487, 1490, 1498, 1499, 1502, 1523, 1600, 1614, 1634, 1744, 2982, 3011, 3016, 3021, 3026, 3027, 3034, 3055, 3056, 3061, 3065, 3065, 3069, 3076, 3077, 3083, 3113, 3116, 3132, 3166, 3171, 3206, 3538, 3564, 3702
Zero-point energy: 256.4 kcal/mol
Entropy at 298.15 K (vibrations below 60 cm^-1 counted as 60): 602.3 J/(mol K)
Rotational constants (GHz): 0.389, 0.228, 0.208

47
C17H25N3OS
N -1.047 -2.434 -0.790
C 0.089 -2.426 -1.525
O 1.144 -2.890 -1.126
C -0.025 -1.871 -2.950
C 1.307 -1.294 -3.418
C 1.790 -0.144 -2.524
C 0.651 0.630 -1.868
N 1.169 1.893 -1.360
C 0.499 2.479 -0.206
C 0.341 1.613 1.072
C 1.558 0.693 1.279
C 1.874 0.330 2.725
C 0.819 -0.511 3.428
C -0.529 0.197 3.571
C -1.372 0.204 2.325
C -2.596 -0.453 2.322
C -3.406 -0.423 1.193
C -2.954 0.290 0.097
N -1.777 0.922 0.072
C -0.987 0.876 1.147
C -0.479 0.876 -2.856
S -1.369 -0.670 -3.220
H -1.800 -1.824 -1.062
H -0.970 -2.714 0.171
H -0.295 -2.723 -3.578
H 2.052 -2.087 -3.429
H 1.170 -0.949 -4.443
H 2.437 -0.538 -1.739
H 2.378 0.557 -3.122
H 0.236 0.023 -1.057
H 2.154 1.785 -1.163
H 1.091 3.354 0.067
H -0.482 2.836 -0.511
H 0.335 2.321 1.911
H 2.434 1.209 0.877
H 1.443 -0.221 0.691
H 2.028 1.252 3.296
H 2.823 -0.209 2.743
H 0.680 -1.455 2.895
H 1.184 -0.763 4.426
H -1.108 -0.286 4.360
H -0.354 1.226 3.901
H -2.920 -0.978 3.212
H -4.364 -0.921 1.171
H -3.547 0.359 -0.807
H -1.216 1.549 -2.423
H -0.088 1.308 -3.777